Calculated forces (hartree/bohr, ±0.00018) and positions (bohr), distorted molecules. Atoms in the order of the SMILES, hydrogens last

C=C[C@@H](CC(=O)O)O/C=C/C(=O)O

Energy above the relaxed shape: 0.0631 hartree

23
forces, positions
C 0.0610 0.0609 -0.0287 -0.812 3.022 4.017
C -0.0035 0.0036 0.0548 0.054 3.100 1.574
C -0.0317 0.0113 -0.0369 -0.743 1.304 -0.348
C -0.0514 -0.0125 0.0058 -2.363 2.635 -2.378
C 0.0330 0.0730 0.0642 -3.640 0.673 -4.301
O -0.0110 -0.0135 -0.0280 -4.111 -1.420 -3.632
O 0.0289 0.0091 0.0542 -4.169 1.985 -6.477
O 0.0324 -0.0103 -0.0100 1.214 0.267 -1.792
C -0.0297 -0.0134 0.0602 2.670 -1.540 -0.740
C 0.0855 -0.0137 -0.1036 2.312 -2.558 1.666
C -0.0724 0.0740 -0.0062 4.032 -4.664 2.396
O 0.0568 -0.0431 -0.0150 5.654 -5.286 1.025
O 0.0545 -0.0573 0.0056 3.346 -5.524 4.662
H -0.0308 -0.0342 0.0139 -2.007 1.646 4.651
H -0.0139 -0.0223 -0.0241 -0.091 4.462 5.454
H 0.0016 0.0050 0.0026 1.402 4.492 0.944
H -0.0117 -0.0149 0.0137 -1.856 -0.206 0.360
H 0.0280 -0.0269 -0.0134 -3.981 3.862 -1.501
H 0.0203 0.0175 -0.0096 -1.328 3.882 -3.528
H -0.0418 -0.0509 -0.0624 -4.888 0.682 -7.302
H 0.0097 0.0024 -0.0103 4.095 -2.318 -1.920
H -0.0798 0.0289 0.0636 0.888 -2.181 2.748
H -0.0340 0.0273 0.0096 4.665 -6.940 4.839

C=C[C@@H](CC(=O)O)OC#N

Energy above the relaxed shape: 0.0129 hartree

17
forces, positions
C -0.0767 0.0249 0.0054 -5.011 -0.467 -0.278
C 0.0503 -0.0384 -0.0036 -2.789 -1.451 -0.351
C 0.0254 -0.0251 0.0123 -0.462 0.130 -0.278
C -0.0143 -0.0296 -0.0561 1.542 -0.862 1.676
C 0.0192 0.0381 -0.0014 3.692 0.873 1.915
O 0.0022 -0.0191 0.0051 3.582 3.115 1.414
O -0.0199 -0.0180 -0.0026 5.814 -0.223 2.809
O 0.0094 -0.0090 -0.0036 0.862 0.002 -2.712
C -0.0046 0.0035 0.0145 -0.270 1.040 -4.598
N -0.0016 0.0009 -0.0094 -1.393 2.100 -6.148
H 0.0225 0.0158 -0.0001 -6.772 -1.661 -0.323
H 0.0014 -0.0173 -0.0026 -5.285 1.606 -0.104
H 0.0016 0.0210 0.0014 -2.563 -3.545 -0.520
H -0.0101 0.0198 0.0041 -0.776 2.073 0.071
H -0.0088 -0.0044 0.0230 0.614 -1.080 3.426
H -0.0058 0.0218 0.0136 2.180 -2.780 0.957
H 0.0097 0.0151 -0.0001 7.080 1.030 2.989

N#CC[C@@H]1CCC=C[C@H]1C1CCC1

Energy above the relaxed shape: 0.0153 hartree

30
forces, positions
N 0.0128 0.0113 0.0373 -5.342 -1.667 -6.836
C -0.0190 -0.0122 -0.0436 -4.743 -0.963 -4.814
C 0.0012 0.0325 -0.0007 -4.063 0.007 -2.340
C -0.0132 -0.0379 0.0203 -1.197 -0.239 -1.891
C 0.0214 0.0094 -0.0140 -0.460 -3.067 -2.179
C 0.0470 -0.0001 0.0148 -1.829 -4.808 -0.372
C -0.0103 -0.0049 0.0154 -1.836 -3.707 2.232
C 0.0072 0.0149 -0.0233 -1.313 -1.307 2.787
C -0.0183 0.0093 0.0171 -0.529 0.627 0.764
C 0.0035 0.0101 0.0015 2.214 1.316 1.070
C -0.0186 -0.0157 -0.0488 3.291 3.604 -0.428
C 0.0239 -0.0007 0.0345 4.878 4.250 1.763
C 0.0105 0.0046 -0.0322 3.060 2.710 3.532
H 0.0056 0.0024 -0.0010 -5.209 -0.944 -0.902
H 0.0021 -0.0243 0.0018 -4.560 2.095 -2.328
H 0.0069 0.0102 -0.0148 -0.181 0.865 -3.226
H -0.0009 0.0004 0.0047 -0.746 -3.653 -4.149
H -0.0086 0.0014 -0.0008 1.599 -3.230 -1.845
H -0.0106 0.0115 -0.0030 -0.804 -6.651 -0.294
H -0.0376 -0.0104 -0.0094 -3.651 -5.133 -1.025
H 0.0018 0.0003 -0.0047 -2.398 -4.929 3.795
H -0.0006 -0.0026 0.0047 -1.359 -0.593 4.692
H 0.0061 -0.0116 0.0001 -1.614 2.417 1.122
H 0.0055 -0.0086 -0.0015 3.403 -0.312 0.790
H 0.0084 -0.0026 0.0055 1.741 4.958 -0.812
H -0.0091 0.0007 0.0175 4.252 3.257 -2.291
H -0.0155 0.0036 -0.0019 6.800 3.387 1.722
H 0.0026 0.0118 0.0044 5.107 6.220 2.166
H -0.0079 0.0066 0.0064 1.557 3.878 4.225
H 0.0037 -0.0093 0.0136 3.927 1.634 4.988

C#CC/C=N\C(=O)COC

Energy above the relaxed shape: 0.0433 hartree

19
forces, positions
C -0.0298 -0.0098 0.0025 8.348 1.204 0.956
C 0.0202 0.0213 0.0062 6.259 0.300 1.382
C 0.0136 -0.0389 -0.0833 3.698 -0.539 2.192
C 0.0159 0.0869 0.0558 1.936 1.515 2.554
N -0.0123 -0.0424 -0.0138 -0.323 2.004 1.913
C 0.0380 0.0259 0.0250 -1.619 -0.142 0.597
O -0.0069 0.0079 -0.0111 -1.955 -2.136 1.641
C -0.0552 0.0340 0.0366 -2.230 0.678 -2.045
O 0.0568 -0.0336 -0.0669 -3.603 -1.038 -3.296
C -0.0530 -0.0255 -0.0205 -5.954 -1.611 -2.587
H -0.0045 -0.0055 0.0018 10.095 2.091 0.449
H 0.0096 0.0071 0.0259 2.955 -1.691 0.504
H -0.0046 -0.0127 0.0243 3.925 -1.819 3.696
H -0.0199 -0.0291 -0.0247 2.899 3.152 3.748
H 0.0242 -0.0081 0.0020 -3.553 2.384 -1.804
H 0.0094 -0.0018 -0.0085 -0.565 1.296 -3.012
H 0.0131 0.0310 0.0155 -6.732 -3.180 -3.898
H -0.0076 -0.0019 0.0270 -5.956 -2.479 -0.788
H -0.0071 -0.0048 0.0062 -7.132 0.090 -2.738